Calculated bond lengths and angles (gas phase, atoms numbered as in the SMILES, hydrogens last)

CC(=O)OCNS(=O)(=O)CC#N:

{"bond": "C1-C2", "length_angstrom": 1.493}
{"bond": "C2=O3", "length_angstrom": 1.203}
{"bond": "C2-O4", "length_angstrom": 1.361}
{"bond": "O4-C5", "length_angstrom": 1.436}
{"bond": "C5-N6", "length_angstrom": 1.432}
{"bond": "N6-S7", "length_angstrom": 1.620}
{"bond": "S7=O8", "length_angstrom": 1.420}
{"bond": "S7=O9", "length_angstrom": 1.423}
{"bond": "S7-C10", "length_angstrom": 1.801}
{"bond": "C10-C11", "length_angstrom": 1.453}
{"bond": "C11#N12", "length_angstrom": 1.156}

{"angle": "C1-C2-O3", "value_degrees": 126.1}
{"angle": "C1-C2-O4", "value_degrees": 111.9}
{"angle": "O3-C2-O4", "value_degrees": 122.0}
{"angle": "C2-O4-C5", "value_degrees": 113.4}
{"angle": "O4-C5-N6", "value_degrees": 113.0}
{"angle": "C5-N6-S7", "value_degrees": 121.1}
{"angle": "N6-S7-O8", "value_degrees": 106.7}
{"angle": "N6-S7-O9", "value_degrees": 108.0}
{"angle": "N6-S7-C10", "value_degrees": 106.5}
{"angle": "O8-S7-O9", "value_degrees": 123.0}
{"angle": "O8-S7-C10", "value_degrees": 107.4}
{"angle": "O9-S7-C10", "value_degrees": 104.2}
{"angle": "S7-C10-C11", "value_degrees": 112.0}
{"angle": "C10-C11-N12", "value_degrees": 176.9}

CC(=O)OCNS(=O)(=O)CC(=O)O:

{"bond": "C1-C2", "length_angstrom": 1.494}
{"bond": "C2=O3", "length_angstrom": 1.203}
{"bond": "C2-O4", "length_angstrom": 1.358}
{"bond": "O4-C5", "length_angstrom": 1.435}
{"bond": "C5-N6", "length_angstrom": 1.433}
{"bond": "N6-S7", "length_angstrom": 1.624}
{"bond": "S7=O8", "length_angstrom": 1.423}
{"bond": "S7=O9", "length_angstrom": 1.424}
{"bond": "S7-C10", "length_angstrom": 1.791}
{"bond": "C10-C11", "length_angstrom": 1.503}
{"bond": "C11=O12", "length_angstrom": 1.205}
{"bond": "C11-O13", "length_angstrom": 1.337}

{"angle": "C1-C2-O3", "value_degrees": 126.0}
{"angle": "C1-C2-O4", "value_degrees": 111.6}
{"angle": "O3-C2-O4", "value_degrees": 122.4}
{"angle": "C2-O4-C5", "value_degrees": 113.5}
{"angle": "O4-C5-N6", "value_degrees": 113.0}
{"angle": "C5-N6-S7", "value_degrees": 120.8}
{"angle": "N6-S7-O8", "value_degrees": 106.5}
{"angle": "N6-S7-O9", "value_degrees": 107.3}
{"angle": "N6-S7-C10", "value_degrees": 107.3}
{"angle": "O8-S7-O9", "value_degrees": 122.7}
{"angle": "O8-S7-C10", "value_degrees": 106.9}
{"angle": "O9-S7-C10", "value_degrees": 105.3}
{"angle": "S7-C10-C11", "value_degrees": 110.7}
{"angle": "C10-C11-O12", "value_degrees": 124.0}

CC(=O)OCNS(=O)(=O)CC(C)(C)C:

{"bond": "C1-C2", "length_angstrom": 1.497}
{"bond": "C2=O3", "length_angstrom": 1.206}
{"bond": "C2-O4", "length_angstrom": 1.347}
{"bond": "O4-C5", "length_angstrom": 1.445}
{"bond": "C5-N6", "length_angstrom": 1.423}
{"bond": "N6-S7", "length_angstrom": 1.638}
{"bond": "S7=O8", "length_angstrom": 1.426}
{"bond": "S7=O9", "length_angstrom": 1.428}
{"bond": "S7-C10", "length_angstrom": 1.781}
{"bond": "C10-C11", "length_angstrom": 1.538}
{"bond": "C11-C12", "length_angstrom": 1.527}
{"bond": "C11-C13", "length_angstrom": 1.531}
{"bond": "C11-C14", "length_angstrom": 1.527}

{"angle": "C1-C2-O3", "value_degrees": 125.5}
{"angle": "C1-C2-O4", "value_degrees": 111.4}
{"angle": "O3-C2-O4", "value_degrees": 123.0}
{"angle": "C2-O4-C5", "value_degrees": 114.5}
{"angle": "O4-C5-N6", "value_degrees": 114.2}
{"angle": "C5-N6-S7", "value_degrees": 121.7}
{"angle": "N6-S7-O8", "value_degrees": 105.8}
{"angle": "N6-S7-O9", "value_degrees": 106.0}
{"angle": "N6-S7-C10", "value_degrees": 104.7}
{"angle": "O8-S7-O9", "value_degrees": 121.7}
{"angle": "O8-S7-C10", "value_degrees": 108.8}
{"angle": "O9-S7-C10", "value_degrees": 108.5}
{"angle": "S7-C10-C11", "value_degrees": 117.6}
{"angle": "C10-C11-C12", "value_degrees": 111.8}

CC(=O)OCNS(=O)(=O)CC(N)=O:

{"bond": "C1-C2", "length_angstrom": 1.493}
{"bond": "C2=O3", "length_angstrom": 1.203}
{"bond": "C2-O4", "length_angstrom": 1.359}
{"bond": "O4-C5", "length_angstrom": 1.429}
{"bond": "C5-N6", "length_angstrom": 1.433}
{"bond": "N6-S7", "length_angstrom": 1.625}
{"bond": "S7=O8", "length_angstrom": 1.432}
{"bond": "S7=O9", "length_angstrom": 1.421}
{"bond": "S7-C10", "length_angstrom": 1.778}
{"bond": "C10-C11", "length_angstrom": 1.520}
{"bond": "C11-N12", "length_angstrom": 1.352}
{"bond": "C11=O13", "length_angstrom": 1.217}

{"angle": "C1-C2-O3", "value_degrees": 126.2}
{"angle": "C1-C2-O4", "value_degrees": 111.0}
{"angle": "O3-C2-O4", "value_degrees": 122.8}
{"angle": "C2-O4-C5", "value_degrees": 116.5}
{"angle": "O4-C5-N6", "value_degrees": 112.2}
{"angle": "C5-N6-S7", "value_degrees": 125.0}
{"angle": "N6-S7-O8", "value_degrees": 105.0}
{"angle": "N6-S7-O9", "value_degrees": 108.0}
{"angle": "N6-S7-C10", "value_degrees": 107.1}
{"angle": "O8-S7-O9", "value_degrees": 121.9}
{"angle": "O8-S7-C10", "value_degrees": 106.8}
{"angle": "O9-S7-C10", "value_degrees": 107.2}
{"angle": "S7-C10-C11", "value_degrees": 113.1}
{"angle": "C10-C11-N12", "value_degrees": 115.4}

CC(=O)OCNS(=O)(=O)CCO:

{"bond": "C1-C2", "length_angstrom": 1.496}
{"bond": "C2=O3", "length_angstrom": 1.206}
{"bond": "C2-O4", "length_angstrom": 1.350}
{"bond": "O4-C5", "length_angstrom": 1.442}
{"bond": "C5-N6", "length_angstrom": 1.427}
{"bond": "N6-S7", "length_angstrom": 1.631}
{"bond": "S7=O8", "length_angstrom": 1.426}
{"bond": "S7=O9", "length_angstrom": 1.431}
{"bond": "S7-C10", "length_angstrom": 1.775}
{"bond": "C10-C11", "length_angstrom": 1.528}
{"bond": "C11-O12", "length_angstrom": 1.407}

{"angle": "C1-C2-O3", "value_degrees": 125.7}
{"angle": "C1-C2-O4", "value_degrees": 111.5}
{"angle": "O3-C2-O4", "value_degrees": 122.8}
{"angle": "C2-O4-C5", "value_degrees": 114.3}
{"angle": "O4-C5-N6", "value_degrees": 113.9}
{"angle": "C5-N6-S7", "value_degrees": 120.9}
{"angle": "N6-S7-O8", "value_degrees": 106.8}
{"angle": "N6-S7-O9", "value_degrees": 106.0}
{"angle": "N6-S7-C10", "value_degrees": 107.3}
{"angle": "O8-S7-O9", "value_degrees": 121.3}
{"angle": "O8-S7-C10", "value_degrees": 107.8}
{"angle": "O9-S7-C10", "value_degrees": 106.9}
{"angle": "S7-C10-C11", "value_degrees": 110.0}
{"angle": "C10-C11-O12", "value_degrees": 112.4}

CC(=O)OCNS(=O)(=O)CCc1ccccc1:

{"bond": "C1-C2", "length_angstrom": 1.496}
{"bond": "C2=O3", "length_angstrom": 1.208}
{"bond": "C2-O4", "length_angstrom": 1.345}
{"bond": "O4-C5", "length_angstrom": 1.439}
{"bond": "C5-N6", "length_angstrom": 1.429}
{"bond": "N6-S7", "length_angstrom": 1.639}
{"bond": "S7=O8", "length_angstrom": 1.430}
{"bond": "S7=O9", "length_angstrom": 1.429}
{"bond": "S7-C10", "length_angstrom": 1.777}
{"bond": "C10-C11", "length_angstrom": 1.526}
{"bond": "C11-C12", "length_angstrom": 1.506}
{"bond": "C12:C13", "length_angstrom": 1.392}
{"bond": "C13:C14", "length_angstrom": 1.393}
{"bond": "C14:C15", "length_angstrom": 1.389}
{"bond": "C15:C16", "length_angstrom": 1.393}
{"bond": "C16:C17", "length_angstrom": 1.388}
{"bond": "C17:C12", "length_angstrom": 1.396}

{"angle": "C1-C2-O3", "value_degrees": 125.5}
{"angle": "C1-C2-O4", "value_degrees": 111.6}
{"angle": "O3-C2-O4", "value_degrees": 122.9}
{"angle": "C2-O4-C5", "value_degrees": 114.4}
{"angle": "O4-C5-N6", "value_degrees": 113.5}
{"angle": "C5-N6-S7", "value_degrees": 120.9}
{"angle": "N6-S7-O8", "value_degrees": 107.3}
{"angle": "N6-S7-O9", "value_degrees": 108.1}
{"angle": "N6-S7-C10", "value_degrees": 104.0}
{"angle": "O8-S7-O9", "value_degrees": 121.6}
{"angle": "O8-S7-C10", "value_degrees": 108.3}
{"angle": "O9-S7-C10", "value_degrees": 106.2}
{"angle": "S7-C10-C11", "value_degrees": 114.7}
{"angle": "C10-C11-C12", "value_degrees": 114.8}